Tautomers (calculated, gas phase, 298.15 K, machine-learned potential, ±0.4 kcal/mol)

tautomer A: tautomer B | ΔH (A to B) (kcal/mol) | ΔG (A to B) (kcal/mol)
- CCN=NC1=NNNS1: CCNNc1nnns1 | -29.3 | -29.2
- CCNN=c1nn[nH]s1: CCNNc1nnns1 | -15.1 | -15.0
- CCNN=c1[nH]nns1: CCNNc1nnns1 | -6.4 | -6.0
- CCNc1cnc[nH]1: CCNc1c[nH]cn1 | -3.1 | -3.0
- CCN=c1[nH]cco1: CCNc1ncco1 | -11.2 | -10.1
- CCOC1CC1=CO: CCOC1CC1C=O | -21.9 | -21.6
- CCOc1cnn[nH]1: CCOc1c[nH]nn1 | -1.6 | -1.7
- CCOc1cn[nH]n1: CCOc1c[nH]nn1 | 4.3 | 4.2
- CCOc1ccn[nH]1: CCOc1cc[nH]n1 | -2.5 | -2.4
- CCOc1c[nH]c(=N)s1: CCOc1cnc(N)s1 | -8.7 | -8.2
- CCOc1c[nH]c(=O)s1: CCOc1cnc(O)s1 | 7.9 | 8.1
- CCOc1c[nH]c(=S)o1: CCOc1cnc(S)o1 | 2.3 | 1.8
- CCOc1c[nH]cn1: CCOc1cnc[nH]1 | 2.4 | 2.6
- CCOC1=CSC(=O)C1: CCOc1csc(O)c1 | 6.1 | 6.1
- CCOc1ncn[nH]1: CCOc1nc[nH]n1 | 1.4 | 1.6
- CCOc1nnc[nH]1: CCOc1nc[nH]n1 | -5.1 | -4.8